# Computed vibrations (gas phase, harmonic)

## COC[C@@H](CCO)C(=O)O, C6H12O4

Vibrational wavenumbers, cm⁻¹: 68, 79, 96, 127, 166, 196, 204, 247, 294, 298, 355, 384, 516, 567, 592, 702, 768, 786, 818, 877, 885, 954, 1003, 1061, 1092, 1107, 1130, 1163, 1190, 1205, 1221, 1251, 1276, 1309, 1340, 1358, 1389, 1416, 1419, 1437, 1455, 1485, 1492, 1502, 1512, 1517, 1528, 1810, 3000, 3017, 3030, 3041, 3046, 3083, 3085, 3097, 3104, 3156, 3543, 3758
Zero-point energy: 118.1 kcal/mol
Entropy at 298.15 K (vibrations below 60 cm^-1 counted as 60): 430.0 J/(mol K)
Rotational constants (GHz): 2.195, 0.839, 0.692

## Fc1ccc(C/N=C/[SiH3])cc1, C8H10FNSi

Vibrational wavenumbers, cm⁻¹: 16, 40, 61, 128, 133, 192, 241, 325, 333, 415, 422, 451, 492, 543, 619, 638, 645, 716, 765, 817, 830, 843, 864, 928, 939, 951, 959, 967, 979, 1014, 1032, 1038, 1114, 1176, 1227, 1238, 1264, 1319, 1324, 1344, 1383, 1449, 1488, 1553, 1646, 1652, 1661, 2251, 2253, 2291, 2948, 2989, 3060, 3181, 3198, 3216, 3217
Zero-point energy: 98.3 kcal/mol
Entropy at 298.15 K (vibrations below 60 cm^-1 counted as 60): 443.0 J/(mol K)
Rotational constants (GHz): 2.564, 0.351, 0.337

## CC(C)(C)c1cccc(C(=O)OCCl)c1, C12H15ClO2

Vibrational wavenumbers, cm⁻¹: 26, 33, 53, 78, 123, 128, 169, 227, 232, 256, 276, 320, 330, 333, 349, 369, 387, 420, 445, 464, 521, 542, 578, 673, 710, 743, 748, 774, 816, 830, 882, 938, 948, 953, 956, 963, 1005, 1016, 1027, 1043, 1053, 1054, 1114, 1131, 1145, 1193, 1246, 1247, 1270, 1300, 1322, 1322, 1350, 1380, 1401, 1403, 1431, 1466, 1485, 1488, 1490, 1494, 1508, 1514, 1522, 1529, 1632, 1654, 1795, 3029, 3031, 3035, 3105, 3107, 3111, 3113, 3114, 3117, 3125, 3181, 3199, 3207, 3223, 3225
Zero-point energy: 155.2 kcal/mol
Entropy at 298.15 K (vibrations below 60 cm^-1 counted as 60): 513.3 J/(mol K)
Rotational constants (GHz): 1.258, 0.228, 0.209

## COC(=O)[C@@H]1CC[C@@H]2S[C@@H](CSc3nnn[nH]3)[C@H](CN)[C@@H]2C[C@@H]1F, C14H22FN5O2S2

Vibrational wavenumbers, cm⁻¹: 22, 32, 36, 44, 50, 52, 65, 87, 98, 122, 139, 154, 159, 174, 189, 220, 224, 242, 251, 254, 259, 282, 305, 329, 345, 355, 383, 398, 425, 468, 489, 490, 502, 543, 547, 576, 592, 647, 684, 710, 713, 723, 729, 752, 768, 812, 826, 853, 886, 900, 925, 945, 974, 994, 997, 1003, 1012, 1032, 1041, 1050, 1058, 1062, 1079, 1083, 1086, 1100, 1108, 1138, 1153, 1168, 1177, 1185, 1188, 1216, 1220, 1221, 1237, 1251, 1260, 1267, 1276, 1287, 1307, 1318, 1322, 1326, 1335, 1342, 1356, 1373, 1373, 1384, 1392, 1394, 1402, 1410, 1418, 1426, 1433, 1456, 1478, 1489, 1491, 1496, 1508, 1509, 1514, 1519, 1663, 1798, 3016, 3022, 3023, 3034, 3036, 3043, 3049, 3054, 3064, 3065, 3072, 3072, 3078, 3080, 3105, 3119, 3131, 3149, 3177, 3490, 3576, 3666
Zero-point energy: 236.0 kcal/mol
Entropy at 298.15 K (vibrations below 60 cm^-1 counted as 60): 685.1 J/(mol K)
Rotational constants (GHz): 0.480, 0.102, 0.095